# Electron affinities of radicals (computed, gas phase, 298.15 K, ±0.5 kcal/mol)

radical	anion	electron affinity (kcal/mol)
CN(C)c1cccc(CO)c1[O]	CN(C)c1cccc(CO)c1[O-]	54.2